Relaxed molecules, calculated positions (Å). Atoms in the order of the SMILES, hydrogens last

30
C12H16BrN
N -2.85 1.23 -3.49
C -2.13 0.44 -2.58
C -2.68 0.10 -1.35
C -1.95 -0.62 -0.42
C -0.64 -1.02 -0.70
C 0.19 -1.75 0.31
Br -0.54 -3.57 0.60
C 0.30 -1.05 1.66
C 0.97 0.30 1.53
C 2.45 0.36 1.08
C 2.65 1.52 2.07
C 1.38 1.04 2.81
C -0.10 -0.68 -1.93
C -0.83 0.04 -2.87
H -3.85 1.16 -3.40
H -2.56 1.12 -4.45
H -3.70 0.41 -1.11
H -2.40 -0.89 0.52
H 1.18 -1.94 -0.09
H -0.70 -0.95 2.10
H 0.88 -1.68 2.33
H 0.37 0.96 0.89
H 2.66 0.54 0.02
H 2.98 -0.54 1.40
H 3.58 1.56 2.63
H 2.49 2.48 1.59
H 1.63 0.33 3.60
H 0.70 1.79 3.21
H 0.92 -0.98 -2.17
H -0.38 0.30 -3.82

Bonds of each atom but hydrogen, with their lengths:
N1: C2 1.40, H15 1.01, H16 1.01
C2: N1 1.40, C3 1.39, C14 1.39
C3: C2 1.39, C4 1.38, H17 1.09
C4: C3 1.38, C5 1.40, H18 1.08
C5: C4 1.40, C6 1.50, C13 1.39
C6: C5 1.50, Br7 1.98, C8 1.52, H19 1.08
Br7: C6 1.98
C8: C6 1.52, C9 1.51, H20 1.10, H21 1.09
C9: C8 1.51, C10 1.55, C12 1.53, H22 1.10
C10: C9 1.55, C11 1.54, H23 1.10, H24 1.09
C11: C10 1.54, C12 1.55, H25 1.09, H26 1.09
C12: C9 1.53, C11 1.55, H27 1.09, H28 1.09
C13: C5 1.39, C14 1.39, H29 1.09
C14: C2 1.39, C13 1.39, H30 1.08

Aromatic bonds: C2:C3, C2:C14, C3:C4, C4:C5, C5:C13, C13:C14

SMILES: Nc1ccc([C@H](Br)CC2CCC2)cc1

---

19
C5H9FN2O2
C 1.43 -1.90 1.69
C 0.48 -0.79 1.37
O -0.74 -0.93 1.46
N 1.03 0.38 0.97
C 0.21 1.53 0.61
C -0.29 1.45 -0.82
O 0.10 2.19 -1.69
N -1.23 0.47 -1.02
C -1.65 0.11 -2.32
F -0.83 -0.87 -2.86
H 1.19 -2.29 2.68
H 2.47 -1.59 1.66
H 1.27 -2.71 0.98
H 2.02 0.42 0.80
H 0.81 2.43 0.70
H -0.63 1.57 1.30
H -1.42 -0.15 -0.24
H -2.66 -0.30 -2.29
H -1.58 0.98 -2.97

Bonds of each atom but hydrogen, with their lengths:
C1: C2 1.50, H11 1.09, H12 1.09, H13 1.09
C2: C1 1.50, O3 1.23, N4 1.35
O3: C2 1.23
N4: C2 1.35, C5 1.46, H14 1.01
C5: N4 1.46, C6 1.52, H15 1.09, H16 1.09
C6: C5 1.52, O7 1.21, N8 1.37
O7: C6 1.21
N8: C6 1.37, C9 1.41, H17 1.01
C9: N8 1.41, F10 1.39, H18 1.09, H19 1.09
F10: C9 1.39

Double bonds: C2=O3, C6=O7

SMILES: CC(=O)NCC(=O)NCF

---

27
C9H13O4P
C 1.38 0.04 2.30
O 2.20 -0.20 1.14
P 1.57 -0.93 -0.11
O 0.61 -1.97 0.22
C 0.97 0.41 -1.19
O 0.21 1.37 -0.48
C -1.15 1.20 -0.42
C -1.80 -0.01 -0.62
C -3.19 -0.04 -0.52
C -3.92 1.10 -0.22
C -3.25 2.30 -0.01
C -1.87 2.36 -0.11
O 2.85 -1.37 -0.93
C 3.53 -2.56 -0.53
H 2.06 0.21 3.13
H 0.75 -0.82 2.50
H 0.76 0.92 2.13
H 1.84 0.93 -1.58
H 0.41 -0.02 -2.03
H -1.25 -0.92 -0.79
H -3.70 -0.99 -0.67
H -5.00 1.06 -0.15
H -3.80 3.20 0.23
H -1.33 3.28 0.04
H 2.82 -3.37 -0.39
H 4.22 -2.80 -1.33
H 4.08 -2.38 0.39

Bonds of each atom but hydrogen, with their lengths:
C1: O2 1.44, H15 1.09, H16 1.08, H17 1.09
O2: C1 1.44, P3 1.58
P3: O2 1.58, O4 1.45, C5 1.82, O13 1.58
O4: P3 1.45
C5: P3 1.82, O6 1.42, H18 1.09, H19 1.10
O6: C5 1.42, C7 1.37
C7: O6 1.37, C8 1.39, C12 1.40
C8: C7 1.39, C9 1.39, H20 1.08
C9: C8 1.39, C10 1.39, H21 1.09
C10: C9 1.39, C11 1.39, H22 1.08
C11: C10 1.39, C12 1.38, H23 1.08
C12: C7 1.40, C11 1.38, H24 1.08
O13: P3 1.58, C14 1.43
C14: O13 1.43, H25 1.09, H26 1.08, H27 1.09

Double bond: P3=O4
Aromatic bonds: C7:C8, C7:C12, C8:C9, C9:C10, C10:C11, C11:C12

SMILES: COP(=O)(COc1ccccc1)OC